## Proton affinities (calculated, isolated molecules, 298.15 K, machine-learned potential, ±0.4 kcal/mol)

### NN=CC=O

ion formed: atom | proton affinity (kcal/mol)
- NN=CC=[OH+]: O | 203.6
- N[NH+]=CC=O: N | 199.4
- [NH3+]N=CC=O: N | 196.2

### N=CC(N)=O

- NC(=O)C=[NH2+]: N | 207.2
- N=CC(N)=[OH+]: O | 205.0

### CC(C)C1C=COC1

- CC(C)C1C=C[OH+]C1: O | 190.4

### O=C(O)C1OC1F

- OC(=[OH+])C1OC1F: O | 186.4
- O=C(O)C1[OH+]C1F: O | 175.6
- O=C([OH2+])C1OC1F: O | 165.7